Conformers, calculated (gas phase, atoms numbered as in the SMILES, hydrogens last, ±0.4 kJ/mol)

**CC(=O)NCCO[C@H]1C[C@H](C(N)=O)[C@H](N(C)c2ccco2)C1**

| conformer | shape | relative energy (kJ/mol) |
| --- | --- | --- |
| 1 | C1-C2-N4-C5 179°; C2-N4-C5-C6 -130°; N4-C5-C6-O7 -59°; C5-C6-O7-C8 177°; C6-O7-C8-C9 79° | 0.0 |
| 2 | C1-C2-N4-C5 172°; C2-N4-C5-C6 -95°; N4-C5-C6-O7 -59°; C5-C6-O7-C8 -86°; C6-O7-C8-C9 167° | 9.9 |
| 3 | C1-C2-N4-C5 177°; C2-N4-C5-C6 154°; N4-C5-C6-O7 52°; C5-C6-O7-C8 79°; C6-O7-C8-C9 73° | 11.0 |
| 4 | C1-C2-N4-C5 178°; C2-N4-C5-C6 -133°; N4-C5-C6-O7 58°; C5-C6-O7-C8 77°; C6-O7-C8-C9 153° | 11.2 |
| 5 | C1-C2-N4-C5 168°; C2-N4-C5-C6 -91°; N4-C5-C6-O7 55°; C5-C6-O7-C8 78°; C6-O7-C8-C9 78° | 12.8 |

**CC(=O)NCCO[C@H]1C[C@H](N(C)c2ccco2)[C@@H](C(N)=O)C1**

| conformer | shape | relative energy (kJ/mol) |
| --- | --- | --- |
| 1 | C1-C2-N4-C5 178°; C2-N4-C5-C6 -134°; N4-C5-C6-O7 -72°; C5-C6-O7-C8 156°; C6-O7-C8-C9 161°; hydrogen bond N4-H···O21 2.02 Å | 0.0 |
| 2 | C1-C2-N4-C5 174°; C2-N4-C5-C6 -92°; N4-C5-C6-O7 -61°; C5-C6-O7-C8 172°; C6-O7-C8-C9 78° | 19.2 |
| 3 | C1-C2-N4-C5 -174°; C2-N4-C5-C6 84°; N4-C5-C6-O7 62°; C5-C6-O7-C8 -178°; C6-O7-C8-C9 69° | 24.3 |
| 4 | C1-C2-N4-C5 176°; C2-N4-C5-C6 -80°; N4-C5-C6-O7 172°; C5-C6-O7-C8 -90°; C6-O7-C8-C9 172° | 29.2 |
| 5 | C1-C2-N4-C5 -27°; C2-N4-C5-C6 -83°; N4-C5-C6-O7 61°; C5-C6-O7-C8 -117°; C6-O7-C8-C9 177° | 29.3 |

**CC(=O)NCCO[C@H]1C[C@@H](C(N)=O)[C@@H](N(C)c2ccco2)C1**

| conformer | shape | relative energy (kJ/mol) |
| --- | --- | --- |
| 1 | C1-C2-N4-C5 -172°; C2-N4-C5-C6 93°; N4-C5-C6-O7 59°; C5-C6-O7-C8 164°; C6-O7-C8-C9 -73° | 0.0 |
| 2 | C1-C2-N4-C5 -179°; C2-N4-C5-C6 118°; N4-C5-C6-O7 60°; C5-C6-O7-C8 -176°; C6-O7-C8-C9 174°; hydrogen bond N12-H···O7 1.95 Å | 0.4 |
| 3 | C1-C2-N4-C5 -171°; C2-N4-C5-C6 85°; N4-C5-C6-O7 62°; C5-C6-O7-C8 -172°; C6-O7-C8-C9 174° | 2.6 |
| 4 | C1-C2-N4-C5 -179°; C2-N4-C5-C6 -85°; N4-C5-C6-O7 177°; C5-C6-O7-C8 173°; C6-O7-C8-C9 65° | 3.9 |
| 5 | C1-C2-N4-C5 -179°; C2-N4-C5-C6 -80°; N4-C5-C6-O7 -180°; C5-C6-O7-C8 -174°; C6-O7-C8-C9 173°; hydrogen bond N12-H···O7 1.98 Å | 4.8 |

**CC(=O)NCCO[C@@H]1C[C@H](N(C)c2ccco2)[C@@H](C(N)=O)C1**

| conformer | shape | relative energy (kJ/mol) |
| --- | --- | --- |
| 1 | C1-C2-N4-C5 178°; C2-N4-C5-C6 -78°; N4-C5-C6-O7 -62°; C5-C6-O7-C8 -173°; C6-O7-C8-C9 -75° | 0.0 |
| 2 | C1-C2-N4-C5 -28°; C2-N4-C5-C6 -83°; N4-C5-C6-O7 59°; C5-C6-O7-C8 -167°; C6-O7-C8-C9 -172° | 6.1 |
| 3 | C1-C2-N4-C5 177°; C2-N4-C5-C6 162°; N4-C5-C6-O7 58°; C5-C6-O7-C8 70°; C6-O7-C8-C9 -99° | 6.1 |
| 4 | C1-C2-N4-C5 175°; C2-N4-C5-C6 -69°; N4-C5-C6-O7 -68°; C5-C6-O7-C8 131°; C6-O7-C8-C9 48° | 11.9 |
| 5 | C1-C2-N4-C5 180°; C2-N4-C5-C6 -79°; N4-C5-C6-O7 171°; C5-C6-O7-C8 177°; C6-O7-C8-C9 179° | 17.4 |